Proton affinities of CN(C)C1CCC(=O)C(CN)C1, computed (gas phase, 298.15 K, ±0.5 kcal/mol)

ion formed: atom, proton affinity (kcal/mol)
- C[NH+](C)C1CCC(=O)C(CN)C1: N, 239.2
- CN(C)C1CCC(=O)C(C[NH3+])C1: N, 236.1